## Conformers (calculated, isolated molecules, atoms numbered as in the SMILES, hydrogens last, from a machine-learned potential, ±0.4 kJ/mol)

### C[P@](CC(C)(C)C)c1ncc(O[C@H](CCO)[Si](C)(C)C)[nH]1

conformer: shape | energy above the lowest (kJ/mol)
1: C1-P2-C3-C4 174°; P2-C3-C4-C5 -65°; C1-P2-C8-N9 48°; C10-C11-O12-C13 -134°; C11-O12-C13-C14 -120°; hydrogen bond N21-H···O16 1.94 Å | 0.0
2: C1-P2-C3-C4 169°; P2-C3-C4-C5 57°; C1-P2-C8-N9 64°; C10-C11-O12-C13 104°; C11-O12-C13-C14 72°; hydrogen bond N21-H···O16 2.11 Å | 2.7
3: C1-P2-C3-C4 99°; P2-C3-C4-C5 65°; C1-P2-C8-N9 148°; C10-C11-O12-C13 -129°; C11-O12-C13-C14 -121°; hydrogen bond N21-H···O16 1.94 Å | 9.9
4: C1-P2-C3-C4 97°; P2-C3-C4-C5 66°; C1-P2-C8-N9 42°; C10-C11-O12-C13 18°; C11-O12-C13-C14 -110° | 12.2
5: C1-P2-C3-C4 98°; P2-C3-C4-C5 66°; C1-P2-C8-N9 36°; C10-C11-O12-C13 24°; C11-O12-C13-C14 -154° | 14.6

### C[Si](C)(C)[C@H](CO)Cc1snnc1F

1: C1-Si2-C5-C6 -157°; Si2-C5-C6-O7 -62°; C5-C6-O7-H27 -175°; Si2-C5-C8-C9 -175°; C5-C8-C9-S10 -103° | 0.0
2: C1-Si2-C5-C6 -65°; Si2-C5-C6-O7 -179°; C5-C6-O7-H27 -178°; Si2-C5-C8-C9 73°; C5-C8-C9-S10 78° | 0.0
3: C1-Si2-C5-C6 -157°; Si2-C5-C6-O7 -56°; C5-C6-O7-H27 -168°; Si2-C5-C8-C9 -169°; C5-C8-C9-S10 75° | 1.2
4: C1-Si2-C5-C6 -160°; Si2-C5-C6-O7 176°; C5-C6-O7-H27 -180°; Si2-C5-C8-C9 -62°; C5-C8-C9-S10 -60° | 2.7

### NC(=O)c1cccc(C2CC2)n1

1: H13-N1-C2-O3 -179°; N1-C2-C4-C5 179°; C7-C8-C9-C10 145° | 0.0
2: H13-N1-C2-O3 -179°; N1-C2-C4-C5 180°; C7-C8-C9-C10 35° | 6.3

### CC(=O)[C@H](Cl)CCC#N

1: C1-C2-C4-Cl5 -74°; C2-C4-C6-C7 -64°; C4-C6-C7-C8 -53° | 0.0
2: C1-C2-C4-Cl5 -64°; C2-C4-C6-C7 -177°; C4-C6-C7-C8 58° | 0.4
3: C1-C2-C4-Cl5 -45°; C2-C4-C6-C7 64°; C4-C6-C7-C8 177° | 4.1
4: C1-C2-C4-Cl5 16°; C2-C4-C6-C7 -176°; C4-C6-C7-C8 58° | 4.7
5: C1-C2-C4-Cl5 -61°; C2-C4-C6-C7 -178°; C4-C6-C7-C8 176° | 6.6

### CCCC(C)(C)C

1: C1-C2-C3-C4 -180°; C2-C3-C4-C5 61° | 0.0
2: C1-C2-C3-C4 -94°; C2-C3-C4-C5 175° | 9.0

### C=C[C@H](OC/C=C/CC)c1ccco1

1: C1-C2-C3-O4 -123°; C2-C3-O4-C5 163°; C3-O4-C5-C6 -79°; O4-C5-C6-C7 -9°; C6-C7-C8-C9 -118° | 0.0
2: C1-C2-C3-O4 -131°; C2-C3-O4-C5 148°; C3-O4-C5-C6 65°; O4-C5-C6-C7 -119°; C6-C7-C8-C9 -116° | 0.4
3: C1-C2-C3-O4 -124°; C2-C3-O4-C5 172°; C3-O4-C5-C6 -175°; O4-C5-C6-C7 -125°; C6-C7-C8-C9 -120° | 0.9
4: C1-C2-C3-O4 -122°; C2-C3-O4-C5 73°; C3-O4-C5-C6 -175°; O4-C5-C6-C7 -120°; C6-C7-C8-C9 -120° | 1.2
5: C1-C2-C3-O4 -2°; C2-C3-O4-C5 168°; C3-O4-C5-C6 176°; O4-C5-C6-C7 -6°; C6-C7-C8-C9 -122° | 1.5